## Enthalpies of homolysis of CC(=O)C12CSCOC1CCC(CNc1cnncc1Cl)C2, calculated (gas phase, 298.15 K, some bonds left out, ±3 kJ/mol)

bond	radicals formed	enthalpy of homolysis (kJ/mol)
C-H	CC(=O)C12CSCOC1CCC(CNc1cnn[c]c1Cl)C2 + [H]	465
C-H	CC(=O)C12CSCOC1CCC(CNc1[c]nncc1Cl)C2 + [H]	442
C-H	CC(=O)C12CSCOC1[CH]CC(CNc1cnncc1Cl)C2 + [H]	417
C-H	CC(=O)C12[CH]C(CNc3cnncc3Cl)CCC1OCSC2 + [H]	413
C-H	CC(=O)C12CSCOC1C[CH]C(CNc1cnncc1Cl)C2 + [H]	409
C-H	[CH2]C(=O)C12CSCOC1CCC(CNc1cnncc1Cl)C2 + [H]	407
C-H	CC(=O)C12CSCOC1CC[C](CNc1cnncc1Cl)C2 + [H]	402
C-Cl	CC(=O)C12CSCOC1CCC(CNc1[c]cnnc1)C2 + [Cl]	399
N-H	CC(=O)C12CSCOC1CCC(C[N]c1cnncc1Cl)C2 + [H]	395
C-H	CC(=O)C12[CH]SCOC1CCC(CNc1cnncc1Cl)C2 + [H]	393
C-H	CC(=O)C12CSCO[C]1CCC(CNc1cnncc1Cl)C2 + [H]	393
C-H	CC(=O)C12CS[CH]OC1CCC(CNc1cnncc1Cl)C2 + [H]	386
C-H	CC(=O)C12CSCOC1CCC([CH]Nc1cnncc1Cl)C2 + [H]	386
C-C	[CH3] + O=[C]C12CSCOC1CCC(CNc1cnncc1Cl)C2	356
C-N	[CH2]C1CCC2OCSCC2(C(C)=O)C1 + [NH]c1cnncc1Cl	334
C-C	CC(=O)C12C[CH]CCC1OCSC2 + [CH2]Nc1cnncc1Cl	333
C-C	C[C]=O + Clc1cnncc1NCC1CCC2OCSC[C]2C1	321